**Enthalpies of isomers, calculated (isolated molecules, 298.15 K)**

**C14H14F2N2S (±1.2 kJ/mol)**

| isomer | relative enthalpy (kJ/mol) |
| --- | --- |
| F/C=C/[C@@H](F)[C@@H](CCc1csnn1)c1ccccc1 | 2.8 |
| F/C=C/[C@@H](F)[C@H](CCc1csnn1)c1ccccc1 | 1.9 |
| F/C=C\[C@@H](F)[C@H](CCc1csnn1)c1ccccc1 | 0.7 |
| F/C=C\[C@@H](F)[C@@H](CCc1csnn1)c1ccccc1 | 0.0 |

**C7H13NO2 (±0.8 kJ/mol)**

| isomer | relative enthalpy (kJ/mol) |
| --- | --- |
| CN(C)CC(=O)/C=C\CO | 1.0 |
| CN(C)CC(=O)/C=C/CO | 0.0 |

**C11H12BrF3N4O2S (±1.3 kJ/mol)**

| isomer | relative enthalpy (kJ/mol) |
| --- | --- |
| FC(F)(F)O[C@@H]1CSC[C@@H]2[C@H]1NC[C@H]2/N=C(/Br)c1cnno1 | 15.8 |
| FC(F)(F)O[C@@H]1CSC[C@H]2[C@@H]1NC[C@@H]2/N=C(/Br)c1cnno1 | 14.4 |
| FC(F)(F)O[C@@H]1CSC[C@@H]2[C@@H]1NC[C@H]2/N=C(\Br)c1cnno1 | 8.3 |
| FC(F)(F)O[C@@H]1CSC[C@@H]2[C@H]1NC[C@H]2/N=C(\Br)c1cnno1 | 0.0 |

**C12H11F3O (±3 kJ/mol)**

| isomer | relative enthalpy (kJ/mol) |
| --- | --- |
| COCC=C=Cc1ccc(C(F)(F)F)cc1 | 173.1 |
| Cc1ccc(CC=C=COC(F)(F)F)cc1 | 145.5 |
| FC(F)(F)OCC=C=CCc1ccccc1 | 140.2 |
| OCC=C=CCc1ccc(C(F)(F)F)cc1 | 138.3 |
| OCCC=C=Cc1ccc(C(F)(F)F)cc1 | 125.4 |
| COc1ccc(/C=C/C=C/C(F)(F)F)cc1 | 89.9 |
| OC/C=C/C=C/c1ccc(C(F)(F)F)cc1 | 68.7 |
| Cc1ccc(CC(=O)/C=C/C(F)(F)F)cc1 | 21.2 |
| O=C(/C=C/Cc1ccccc1)CC(F)(F)F | 20.3 |
| CCC(=O)/C=C/c1ccc(C(F)(F)F)cc1 | 4.3 |
| CC(=O)/C=C(\C)c1ccc(C(F)(F)F)cc1 | 3.1 |
| Cc1ccc(/C=C/C(=O)CC(F)(F)F)cc1 | 0.0 |